Calculated isomers of C14H26N2S2 (isolated molecules, 298.15 K, machine-learned potential, ±3 kJ/mol)

isomer	ΔH relative to the lowest isomer listed (kJ/mol)
CS[C@H]1CCN[C@](/N=C/C2CCCCC2)(SC)C1	0
S[C@H]1C[C@H](CCCN2CS[C@@H]3CCC[C@@H]32)CCN1	4
C1CC[C@H]2CNCC[C@@H]3SCCCS[C@]23CNC1	72